## Reaction energies, calculated (isolated molecules, 298.15 K, from a machine-learned potential, ±0.7 kcal/mol)

reaction: reaction enthalpy (kcal/mol); ΔG (kcal/mol); log10 K
C=CCC(C=C)OCC(Cl)CCl = C=CCC(C=C)OC=CCCl + hydrogen chloride (Cl): 11.1; 0.7; -0.5
C=CCC(C=C)OC=CC(O)Cl + hydrogen chloride (Cl) = C=CCC(C=C)OC=CCO + chlorine (ClCl): 32.6; 31.6; -23.1